## Computed bond dissociation enthalpies of CCC(O)CC1CC1 (gas phase, 298.15 K, machine-learned potential, ±1.9 kJ/mol)

bond: radicals formed; bond dissociation enthalpy (kJ/mol)
C-C: CC[CH]O + [CH2]C1CC1; 354
C-C: ethyl radical, [CH2]C + O[CH]CC1CC1; 360
C-C: methyl radical, [CH3] + [CH2]C(O)CC1CC1; 380
C-H: CC[C](O)CC1CC1 + hydrogen atom, [H]; 393
C-O: CC[CH]CC1CC1 + hydroxyl radical, [OH]; 405
C-H: CCC(O)[CH]C1CC1 + hydrogen atom, [H]; 411
C-C: [CH2]C(O)CC + [CH]1CC1; 417
C-H: C[CH]C(O)CC1CC1 + hydrogen atom, [H]; 419
C-H: [CH2]CC(O)CC1CC1 + hydrogen atom, [H]; 424
C-H: CCC(O)C[C]1CC1 + hydrogen atom, [H]; 444
O-H: CCC([O])CC1CC1 + hydrogen atom, [H]; 445
C-H: CCC(O)CC1[CH]C1 + hydrogen atom, [H]; 455